Computed tautomers (isolated molecules, 298.15 K, from a machine-learned potential, ±0.7 kcal/mol):

tautomer A: tautomer B; ΔH (A to B) (kcal/mol); ΔG (A to B) (kcal/mol)
- O=CN1CCC(Cc2ccccc2)CC1=O: O=CN1CCC(Cc2ccccc2)C=C1O; 15.7; 16.3